Computed reaction thermochemistry (isolated molecules, 298.15 K, ±0.6 kcal/mol):

reaction	type	ΔH (kcal/mol)	ΔG (kcal/mol)	log10 K
N#Cc1ccc(CC(O)CO)cc1[N+](=O)[O-] + water, O → N#Cc1ccc(CC(O)CO)cc1 + nitric acid, O[N+](=O)[O-]	reverse of the nitration of the aromatic ring with nitric acid	23.5	21.6	-15.8
NC(=O)CC(=O)NCBr → N#CCC(=O)NCBr + water, O	reverse of the addition of water to the C≡N bond	21.3	9.8	-7.2
CC(O)c1cc(N)no1 → CC(=O)c1cc(N)no1 + hydrogen, [H][H]	reverse of the hydrogenation of the C=O bond	13.9	4.9	-3.6
CNS(=O)(=O)C=O + hydrogen, [H][H] → CNS(=O)(=O)CO	reverse of the loss of hydrogen from the alcohol	-25.9	-16.7	12.2